Tautomeric equilibria, computed (isolated molecules, 298.15 K, from a machine-learned potential, ±2 kJ/mol)

tautomer A	tautomer B	ΔH (A to B) (kJ/mol)	ΔG (A to B) (kJ/mol)
C=Cc1nccc(NC(C)=O)n1	C=Cc1nccc(N=C(C)O)n1	28.2	31.4
C=Cc1nccc(NC(C)=O)n1	C=Cc1nccc(NC(=C)O)n1	86.4	90.0
C=Cc1nccc(NC(C)=O)n1	C=Cc1nccc(=NC(C)=O)[nH]1	31.2	32.9
C=Cc1nccc(NC(C)=O)n1	C=Cc1nccc(=NC(=C)O)[nH]1	135.9	138.8
CC(=O)Cc1ccnc(C2CC2)n1	C=C(O)C=C1C=CNC(C2CC2)=N1	88.9	91.8
CC(=O)Cc1ccnc(C2CC2)n1	C=C(O)C=C1C=CN=C(C2CC2)N1	88.0	90.9
CC(=O)Cc1ccnc(C2CC2)n1	CC(=O)C=C1C=CN=C(C2CC2)N1	-1.5	0.5
CC(=O)Cc1ccnc(C2CC2)n1	CC(O)=Cc1ccnc(C2CC2)n1	-11.6	-7.1
CC(=O)Cc1ccncn1	CC(O)=Cc1ccncn1	-12.7	-7.4
CC(=O)Cc1ccncn1	CC(=O)C=C1C=CN=CN1	1.5	4.3
CC(=O)Cc1ccncn1	C=C(O)C=C1C=CNC=N1	90.1	93.7
CC(=O)Cc1ccncn1	C=C(O)Cc1ccncn1	39.0	43.3